**Interaction energies of O=C1NC[C@@H]1O and c1ccoc1, H···O, calculated (isolated molecules, molecules kept rigid in the shapes that they have in contact, zero with the same shapes far apart, ±0.004 eV)**

| distance (Å) | interaction energy (eV) |
| --- | --- |
| 1.71 | -0.090 |
| 1.91 | -0.228 |
| 2.11 | -0.259 |
| 2.31 | -0.243 |
| 2.51 | -0.210 |
| 2.81 | -0.160 |
| 3.11 | -0.118 |
| 3.61 | -0.071 |
| 4.11 | -0.043 |
| 5.11 | -0.018 |
| 6.11 | -0.009 |
| 8.11 | -0.003 |